Calculated conformers (gas phase, atoms numbered as in the SMILES, hydrogens last, machine-learned potential, ±0.1 kcal/mol)

OB(O)C=C=CC(F)F

conformer,shape,energy above the lowest (kcal/mol)
1,H10-O1-B2-O3 -180°; O1-B2-O3-H11 0°; O1-B2-C4-C5 0°; C5-C6-C7-F8 -124°,0.00
2,H10-O1-B2-O3 178°; O1-B2-O3-H11 -1°; O1-B2-C4-C5 -4°; C5-C6-C7-F8 -7°,1.11
3,H10-O1-B2-O3 0°; O1-B2-O3-H11 180°; O1-B2-C4-C5 0°; C5-C6-C7-F8 -119°,2.01

O=C(O)COC(=O)[C@@H](O)Cc1ccccc1

conformer,shape,energy above the lowest (kcal/mol)
1,O1-C2-O3-H17 -1°; O1-C2-C4-O5 4°; C2-C4-O5-C6 75°; C4-O5-C6-O7 1°; O5-C6-C8-O9 178°; hydrogen bond O9-H···O7 2.06 Å,0.00
2,O1-C2-O3-H17 0°; O1-C2-C4-O5 -157°; C2-C4-O5-C6 -164°; C4-O5-C6-O7 -3°; O5-C6-C8-O9 177°; hydrogen bond O9-H···O7 2.07 Å,1.61
3,O1-C2-O3-H17 0°; O1-C2-C4-O5 3°; C2-C4-O5-C6 76°; C4-O5-C6-O7 -1°; O5-C6-C8-O9 149°; hydrogen bond O9-H···O7 2.22 Å,1.67
4,O1-C2-O3-H17 0°; O1-C2-C4-O5 1°; C2-C4-O5-C6 175°; C4-O5-C6-O7 5°; O5-C6-C8-O9 -20°,2.46
5,O1-C2-O3-H17 7°; O1-C2-C4-O5 -162°; C2-C4-O5-C6 70°; C4-O5-C6-O7 9°; O5-C6-C8-O9 13°,2.50

N[C@@](O)(CF)CCF

conformer,shape,energy above the lowest (kcal/mol)
1,H9-N1-C2-O3 51°; N1-C2-O3-H11 68°; N1-C2-C4-F5 -60°; N1-C2-C6-C7 179°; C2-C6-C7-F8 73°,0.00
2,H9-N1-C2-O3 -48°; N1-C2-O3-H11 -171°; N1-C2-C4-F5 -170°; N1-C2-C6-C7 -173°; C2-C6-C7-F8 -60°,1.45
3,H9-N1-C2-O3 -160°; N1-C2-O3-H11 31°; N1-C2-C4-F5 65°; N1-C2-C6-C7 174°; C2-C6-C7-F8 -176°,2.19
4,H9-N1-C2-O3 74°; N1-C2-O3-H11 -37°; N1-C2-C4-F5 71°; N1-C2-C6-C7 80°; C2-C6-C7-F8 -59°,2.78
5,H9-N1-C2-O3 -173°; N1-C2-O3-H11 59°; N1-C2-C4-F5 -67°; N1-C2-C6-C7 -55°; C2-C6-C7-F8 -65°,3.29

O=C(OCOc1cnns1)c1nnc2nnccc2n1

conformer,shape,energy above the lowest (kcal/mol)
1,O1-C2-O3-C4 8°; C2-O3-C4-O5 81°; O3-C4-O5-C6 67°; C4-O5-C6-C7 -16°; O1-C2-C11-N12 30°,0.00
2,O1-C2-O3-C4 7°; C2-O3-C4-O5 80°; O3-C4-O5-C6 67°; C4-O5-C6-C7 159°; O1-C2-C11-N12 30°,0.11
3,O1-C2-O3-C4 5°; C2-O3-C4-O5 81°; O3-C4-O5-C6 69°; C4-O5-C6-C7 -15°; O1-C2-C11-N12 175°,0.32
4,O1-C2-O3-C4 -6°; C2-O3-C4-O5 -80°; O3-C4-O5-C6 -66°; C4-O5-C6-C7 -159°; O1-C2-C11-N12 -175°,0.51
5,O1-C2-O3-C4 4°; C2-O3-C4-O5 125°; O3-C4-O5-C6 -74°; C4-O5-C6-C7 -7°; O1-C2-C11-N12 176°,1.40

N#Cc1ccc(C[C@@](O)(Br)C#N)cc1

conformer,shape,energy above the lowest (kcal/mol)
1,C5-C6-C7-C8 94°; C6-C7-C8-O9 64°; C7-C8-O9-H19 -176°,0.00
2,C5-C6-C7-C8 -81°; C6-C7-C8-O9 180°; C7-C8-O9-H19 -178°,0.12
3,C5-C6-C7-C8 78°; C6-C7-C8-O9 -61°; C7-C8-O9-H19 -179°,0.51
4,C5-C6-C7-C8 88°; C6-C7-C8-O9 59°; C7-C8-O9-H19 -57°,2.80

COC(=O)O[C@@H](O[C@@H](Cl)c1nnn[nH]1)[C@@H](N)Cn1cncn1

conformer,shape,energy above the lowest (kcal/mol)
1,C1-O2-C3-O4 -3°; O2-C3-O5-C6 -176°; C3-O5-C6-O7 94°; O5-C6-O7-C8 -75°; C6-O7-C8-Cl9 90°; hydrogen bond N14-H···N20 1.96 Å,0.00
2,C1-O2-C3-O4 -1°; O2-C3-O5-C6 -171°; C3-O5-C6-O7 121°; O5-C6-O7-C8 -100°; C6-O7-C8-Cl9 71°,0.35
3,C1-O2-C3-O4 -2°; O2-C3-O5-C6 -175°; C3-O5-C6-O7 97°; O5-C6-O7-C8 -86°; C6-O7-C8-Cl9 93°,0.37
4,C1-O2-C3-O4 0°; O2-C3-O5-C6 -174°; C3-O5-C6-O7 80°; O5-C6-O7-C8 -141°; C6-O7-C8-Cl9 -73°; hydrogen bond N14-H···N22 2.04 Å,1.55
5,C1-O2-C3-O4 1°; O2-C3-O5-C6 179°; C3-O5-C6-O7 138°; O5-C6-O7-C8 -105°; C6-O7-C8-Cl9 69°,2.45